Computed geometry (gas phase, Å, at the energy minimum)

CC(=O)O[C@@H]1CC[C@H]([SiH3])C1=O, C7H12O3Si:

23
CC(=O)O[C@@H]1CC[C@H]([SiH3])C1=O
C 1.15 -2.62 -2.06
C 0.64 -1.51 -1.19
O -0.47 -1.44 -0.72
O 1.59 -0.58 -0.98
C 1.19 0.55 -0.21
C 1.00 0.32 1.28
C 0.08 1.48 1.69
C -0.92 1.59 0.52
Si -2.43 0.46 0.77
C -0.13 1.18 -0.69
O -0.41 1.36 -1.85
H 1.39 -2.21 -3.04
H 2.06 -3.04 -1.64
H 0.38 -3.38 -2.15
H 1.97 1.29 -0.39
H 1.94 0.32 1.83
H 0.50 -0.63 1.44
H 0.65 2.40 1.78
H -0.40 1.29 2.65
H -1.32 2.59 0.37
H -3.39 1.23 1.60
H -3.06 0.13 -0.52
H -2.04 -0.74 1.51

Rotational constants (GHz): 1.495, 0.762, 0.683

CC(C)(C)[C@@H]1NC(=O)[C@@H]1c1cccs1, C11H15NOS:

29
CC(C)(C)[C@@H]1NC(=O)[C@@H]1c1cccs1
C 1.32 -0.74 -0.60
C 0.75 0.55 -1.18
C 1.90 1.39 -1.73
C -0.21 0.23 -2.32
C 0.02 1.42 -0.15
N 0.83 1.86 0.99
C -0.07 1.51 1.95
O -0.09 1.64 3.15
C -1.03 0.90 0.91
C -1.34 -0.54 1.12
C -0.83 -1.38 2.07
C -1.36 -2.69 2.01
C -2.28 -2.84 1.02
S -2.51 -1.37 0.16
H 2.00 -1.20 -1.33
H 1.89 -0.55 0.31
H 0.54 -1.47 -0.37
H 1.54 2.35 -2.12
H 2.65 1.59 -0.95
H 2.40 0.86 -2.54
H -1.06 -0.36 -1.98
H 0.30 -0.34 -3.10
H -0.59 1.15 -2.78
H -0.41 2.27 -0.69
H 1.58 2.53 1.05
H -1.94 1.48 0.85
H -0.10 -1.04 2.80
H -1.07 -3.49 2.67
H -2.84 -3.71 0.75

Rotational constants (GHz): 0.860, 0.536, 0.401

COCC(C)(C)SC, C6H14OS:

22
COCC(C)(C)SC
C 0.62 2.91 -0.52
O 0.34 1.78 0.28
C -0.15 0.71 -0.48
C -0.45 -0.47 0.44
C 0.79 -0.88 1.22
C -1.58 -0.11 1.39
S -1.10 -1.84 -0.58
C 0.35 -2.44 -1.46
H 0.99 3.69 0.13
H -0.28 3.25 -1.04
H 1.38 2.67 -1.28
H 0.59 0.42 -1.24
H -1.07 1.01 -1.00
H 0.58 -1.76 1.82
H 1.63 -1.10 0.55
H 1.10 -0.06 1.87
H -1.30 0.76 1.98
H -1.79 -0.94 2.06
H -2.50 0.13 0.84
H -0.01 -3.22 -2.13
H 1.08 -2.87 -0.78
H 0.81 -1.66 -2.06

Rotational constants (GHz): 2.570, 1.023, 0.922

FC(F)c1cnsc1, C4H3F2NS:

11
FC(F)c1cnsc1
F -0.91 1.13 1.81
C -1.17 0.23 0.84
F -1.50 -0.95 1.45
C 0.03 0.04 -0.02
C 0.19 -1.03 -0.94
N 1.32 -1.04 -1.63
S 2.22 0.26 -1.19
C 1.12 0.86 -0.05
H -2.06 0.56 0.30
H -0.52 -1.82 -1.10
H 1.29 1.75 0.53

Rotational constants (GHz): 4.252, 1.130, 0.921

N#CCCOC(=O)OCc1ccccc1, C11H11NO3:

26
N#CCCOC(=O)OCc1ccccc1
N 0.57 -5.72 -0.32
C 0.55 -4.58 -0.50
C 0.56 -3.14 -0.73
C 2.00 -2.61 -0.70
O 2.01 -1.23 -1.05
C 1.66 -0.40 -0.05
O 1.35 -0.74 1.06
O 1.74 0.84 -0.51
C 1.27 1.85 0.41
C -0.22 1.96 0.39
C -1.00 1.38 1.39
C -2.38 1.48 1.35
C -3.00 2.15 0.31
C -2.24 2.73 -0.70
C -0.85 2.64 -0.66
H 0.11 -2.93 -1.69
H -0.02 -2.65 0.05
H 2.60 -3.10 -1.46
H 2.44 -2.76 0.28
H 1.74 2.76 0.05
H 1.64 1.61 1.41
H -0.51 0.85 2.20
H -2.98 1.03 2.14
H -4.08 2.22 0.27
H -2.72 3.26 -1.51
H -0.25 3.09 -1.44

Rotational constants (GHz): 1.032, 0.297, 0.258

C=C(C)CC(=O)OC(=O)C[N+](=O)[O-], C7H9NO5:

22
C=C(C)CC(=O)OC(=O)C[N+](=O)[O-]
C -0.33 -1.63 0.96
C -1.07 -1.20 -0.06
C -1.09 -1.89 -1.39
C -1.94 0.02 0.06
C -1.49 1.14 -0.85
O -2.15 1.77 -1.59
O -0.08 1.33 -0.88
C 0.60 1.40 0.28
O 0.13 1.65 1.35
C 2.06 1.15 0.00
N 2.82 1.24 1.28
O 3.28 2.32 1.58
O 2.90 0.21 1.93
H -0.33 -1.11 1.91
H 0.29 -2.51 0.87
H -0.77 -1.21 -2.19
H -0.44 -2.75 -1.40
H -2.10 -2.21 -1.64
H -1.93 0.40 1.08
H -2.97 -0.19 -0.22
H 2.45 1.91 -0.68
H 2.19 0.15 -0.40

Rotational constants (GHz): 1.332, 0.529, 0.437